# Computed vibrations (isolated molecules, harmonic)

## C=C[C@@H]1C[C@@H](OC(C)=O)CO1, C8H12O3

Vibrational wavenumbers, cm⁻¹: 29, 52, 68, 91, 101, 126, 200, 255, 313, 347, 407, 465, 488, 608, 627, 644, 672, 746, 860, 887, 918, 946, 950, 988, 995, 1016, 1019, 1048, 1073, 1096, 1119, 1134, 1190, 1221, 1256, 1276, 1286, 1312, 1316, 1346, 1370, 1376, 1402, 1418, 1471, 1478, 1481, 1488, 1511, 1701, 1795, 2996, 3046, 3066, 3068, 3118, 3130, 3140, 3141, 3146, 3162, 3182, 3241
Zero-point energy: 505 kJ/mol
Entropy at 298.15 K (vibrations below 60 cm^-1 counted as 60): 447.6 J/(mol K)
Rotational constants (GHz): 2.706, 0.557, 0.511

## C=C[C@@H]1C[C@H](OC(C)=O)CO1, C8H12O3

Vibrational wavenumbers, cm⁻¹: 24, 48, 69, 89, 109, 178, 193, 272, 311, 349, 403, 464, 478, 608, 613, 660, 677, 752, 851, 875, 924, 947, 952, 996, 1008, 1015, 1022, 1056, 1074, 1091, 1121, 1129, 1188, 1235, 1259, 1282, 1289, 1312, 1314, 1343, 1368, 1383, 1402, 1419, 1472, 1481, 1487, 1488, 1505, 1701, 1794, 2982, 3008, 3067, 3076, 3114, 3138, 3142, 3147, 3150, 3163, 3182, 3242
Zero-point energy: 505 kJ/mol
Entropy at 298.15 K (vibrations below 60 cm^-1 counted as 60): 444.1 J/(mol K)
Rotational constants (GHz): 3.197, 0.520, 0.492

## NCO/C=C/CO, C4H9NO2

Vibrational wavenumbers, cm⁻¹: 73, 99, 146, 175, 294, 309, 356, 375, 396, 502, 666, 816, 824, 932, 952, 965, 979, 1045, 1144, 1193, 1194, 1240, 1260, 1310, 1345, 1383, 1397, 1424, 1430, 1517, 1529, 1680, 1700, 3015, 3042, 3096, 3096, 3183, 3200, 3532, 3621, 3837
Zero-point energy: 361 kJ/mol
Entropy at 298.15 K (vibrations below 60 cm^-1 counted as 60): 371.5 J/(mol K)
Rotational constants (GHz): 9.126, 0.970, 0.925

## C[Si](C)(C)CN(C=O)CC(F)(F)F, C7H14F3NOSi

Vibrational wavenumbers, cm⁻¹: 32, 46, 51, 80, 114, 135, 147, 150, 170, 180, 193, 213, 216, 244, 252, 289, 316, 373, 391, 430, 536, 539, 607, 652, 676, 681, 685, 702, 712, 753, 782, 818, 848, 871, 877, 880, 918, 962, 1021, 1158, 1198, 1202, 1273, 1286, 1287, 1294, 1304, 1309, 1329, 1425, 1430, 1450, 1457, 1462, 1465, 1468, 1473, 1475, 1482, 1491, 1745, 2995, 3023, 3023, 3030, 3034, 3067, 3104, 3106, 3107, 3109, 3114, 3128, 3132, 3136
Zero-point energy: 551 kJ/mol
Entropy at 298.15 K (vibrations below 60 cm^-1 counted as 60): 536.8 J/(mol K)
Rotational constants (GHz): 1.048, 0.475, 0.398